# Isomers, computed (gas phase, 298.15 K)

## C4H7ClN2O (±0.18 kcal/mol)

{"isomer": "C/N=C(\\CCl)C(N)=O", "enthalpy_above_the_lowest_of_these_kcal_per_mol": 0.0}
{"isomer": "C/N=C(/CCl)C(N)=O", "enthalpy_above_the_lowest_of_these_kcal_per_mol": 4.4}

## C18H27N (±0.8 kcal/mol)

{"isomer": "Cc1ccc([C@H](C)[C@H]2CNC[C@H]3CCCC[C@H]32)cc1", "enthalpy_above_the_lowest_of_these_kcal_per_mol": 0.0}
{"isomer": "CN[C@H]1CCCC[C@H]1C[C@H]1CCc2ccccc2C1", "enthalpy_above_the_lowest_of_these_kcal_per_mol": 0.2}
{"isomer": "CN(c1ccccc1)[C@H]1CCC[C@H]2CCCCC[C@@H]21", "enthalpy_above_the_lowest_of_these_kcal_per_mol": 9.8}
{"isomer": "CC[C@H]1CC[C@H]2[C@H](C[C@H]1Cn1cccc1)C[C@H]1C[C@H]12", "enthalpy_above_the_lowest_of_these_kcal_per_mol": 31.2}
{"isomer": "C[C@H](c1ccccc1)[C@@H]1CC[C@H]2CC[C@H]2[C@H]1N(C)C", "enthalpy_above_the_lowest_of_these_kcal_per_mol": 32.1}